Computed electron affinities of radicals (gas phase, 298.15 K, from a machine-learned potential, ±0.03 eV)

radical: anion; electron affinity (eV)
COC(=O)c1ccc(C[NH])cc1N(C)C: COC(=O)c1ccc(C[NH-])cc1N(C)C; 1.230
COC(=O)c1ccc(Cl)cc1C[NH]: COC(=O)c1ccc(Cl)cc1C[NH-]; 1.242
[CH2]C(=O)Nc1cc(C(=O)OC)ccc1C#N: [CH2-]C(=O)Nc1cc(C(=O)OC)ccc1C#N; 2.426
[CH2]S(=O)(=O)c1cc(CO)ccc1C(=O)OC: [CH2-]S(=O)(=O)c1cc(CO)ccc1C(=O)OC; 2.588
COC(=O)c1ccc(C[O])cc1S(C)(=O)=O: COC(=O)c1ccc(C[O-])cc1S(C)(=O)=O; 2.662
[CH2]S(=O)(=O)c1ccc(Cl)c(C(=O)OC)c1: [CH2-]S(=O)(=O)c1ccc(Cl)c(C(=O)OC)c1; 2.671
COC(=O)c1ccc(C(C)C)cc1C([NH])=O: COC(=O)c1ccc(C(C)C)cc1C([NH-])=O; 3.224
COC(=O)c1ccc(C#N)c([N]C(C)=O)c1: COC(=O)c1ccc(C#N)c([N-]C(C)=O)c1; 3.391